**Vibrations (calculated, gas phase, harmonic)**

CC(=O)Nc1ccc(N)c(COc2[nH]ncc2P(C)C)c1C=O, C15H19N4O3P

Frequencies (harmonic, cm-1): 20, 26, 27, 41, 44, 52, 78, 91, 100, 114, 147, 154, 166, 174, 207, 211, 222, 247, 273, 280, 289, 308, 332, 346, 362, 376, 418, 419, 426, 444, 467, 500, 511, 512, 528, 597, 613, 625, 669, 677, 682, 684, 694, 728, 745, 783, 791, 794, 815, 835, 862, 880, 887, 893, 919, 944, 948, 973, 975, 993, 1017, 1026, 1056, 1059, 1067, 1120, 1142, 1154, 1197, 1206, 1243, 1276, 1282, 1297, 1317, 1319, 1325, 1337, 1342, 1351, 1381, 1407, 1442, 1445, 1466, 1468, 1470, 1479, 1481, 1482, 1498, 1507, 1516, 1541, 1581, 1598, 1643, 1649, 1671, 1705, 1754, 3028, 3030, 3037, 3058, 3095, 3117, 3118, 3127, 3130, 3139, 3155, 3158, 3173, 3244, 3256, 3486, 3555, 3659, 3674
Zero-point energy: 876 kJ/mol
Entropy at 298.15 K (vibrations below 60 cm^-1 counted as 60): 675.5 J/(mol K)
Rotational constants (GHz): 0.358, 0.170, 0.137

CC(=O)Nc1ccc(/N=C/[C@@H]2CS[C@@H]3CCCS[C@H]23)cc1, C16H20N2OS2

Frequencies (harmonic, cm-1): 17, 23, 37, 41, 49, 64, 86, 108, 123, 133, 169, 185, 199, 220, 240, 272, 319, 337, 344, 375, 408, 420, 427, 471, 486, 518, 522, 536, 573, 596, 610, 623, 646, 661, 683, 701, 737, 770, 792, 828, 836, 849, 856, 868, 871, 882, 923, 944, 958, 968, 972, 983, 997, 1018, 1031, 1033, 1057, 1060, 1069, 1111, 1117, 1131, 1154, 1172, 1190, 1203, 1216, 1241, 1248, 1255, 1260, 1266, 1270, 1306, 1313, 1316, 1325, 1341, 1361, 1373, 1382, 1387, 1404, 1406, 1436, 1471, 1478, 1482, 1492, 1492, 1498, 1543, 1562, 1637, 1659, 1702, 1760, 3001, 3012, 3021, 3024, 3034, 3039, 3040, 3054, 3074, 3092, 3095, 3107, 3129, 3149, 3166, 3166, 3185, 3204, 3254, 3639
Zero-point energy: 885 kJ/mol
Entropy at 298.15 K (vibrations below 60 cm^-1 counted as 60): 620.4 J/(mol K)
Rotational constants (GHz): 0.801, 0.085, 0.083

CC(=O)Nc1ccc(/N=N/c2ncno2)cc1, C10H9N5O2

Frequencies (harmonic, cm-1): 25, 31, 36, 56, 65, 84, 112, 160, 190, 212, 292, 329, 356, 399, 408, 439, 533, 535, 538, 554, 614, 641, 650, 666, 731, 771, 791, 834, 849, 877, 910, 924, 944, 969, 971, 983, 1000, 1016, 1020, 1029, 1058, 1131, 1171, 1191, 1247, 1255, 1267, 1273, 1323, 1334, 1368, 1405, 1440, 1474, 1480, 1497, 1503, 1540, 1565, 1606, 1639, 1652, 1774, 3053, 3127, 3169, 3172, 3205, 3221, 3264, 3274, 3633
Zero-point energy: 502 kJ/mol
Entropy at 298.15 K (vibrations below 60 cm^-1 counted as 60): 520.8 J/(mol K)
Rotational constants (GHz): 2.581, 0.148, 0.140

CC(=O)Nc1ccc(/N=N\c2ncno2)cc1, C10H9N5O2

Frequencies (harmonic, cm-1): 30, 31, 42, 56, 68, 82, 124, 143, 205, 240, 298, 327, 364, 383, 418, 484, 513, 530, 580, 601, 618, 633, 638, 653, 691, 744, 780, 830, 859, 864, 895, 910, 924, 965, 966, 972, 996, 1012, 1019, 1032, 1057, 1138, 1176, 1189, 1213, 1245, 1255, 1270, 1297, 1335, 1344, 1406, 1436, 1478, 1498, 1498, 1537, 1555, 1560, 1604, 1636, 1653, 1768, 3055, 3132, 3164, 3174, 3198, 3209, 3259, 3273, 3639
Zero-point energy: 501 kJ/mol
Entropy at 298.15 K (vibrations below 60 cm^-1 counted as 60): 518.6 J/(mol K)
Rotational constants (GHz): 0.948, 0.257, 0.222

CC(=O)Nc1ccc(NC(=O)[C@@H]2Cc3nnsc3[C@H](CO)C2)cc1, C16H18N4O3S

Frequencies (harmonic, cm-1): 6, 23, 27, 34, 40, 49, 68, 82, 102, 124, 141, 148, 151, 181, 202, 215, 253, 255, 302, 310, 320, 356, 384, 392, 409, 416, 416, 476, 518, 522, 527, 546, 553, 560, 586, 624, 637, 642, 659, 666, 690, 725, 759, 786, 826, 835, 851, 857, 871, 891, 908, 968, 972, 985, 986, 1000, 1021, 1024, 1036, 1045, 1057, 1068, 1091, 1117, 1125, 1141, 1165, 1185, 1197, 1201, 1242, 1250, 1256, 1260, 1265, 1284, 1290, 1293, 1312, 1335, 1339, 1344, 1362, 1383, 1402, 1406, 1418, 1432, 1451, 1478, 1487, 1498, 1499, 1524, 1546, 1553, 1561, 1581, 1649, 1669, 1747, 1758, 3010, 3019, 3023, 3044, 3046, 3056, 3060, 3094, 3096, 3135, 3158, 3166, 3168, 3256, 3257, 3631, 3642, 3859
Zero-point energy: 873 kJ/mol
Entropy at 298.15 K (vibrations below 60 cm^-1 counted as 60): 666.5 J/(mol K)
Rotational constants (GHz): 0.758, 0.063, 0.061